Calculated bonds broken and formed (gas phase, 298.15 K, bond dissociation enthalpies in kJ/mol, ±1.8 kJ/mol)

CCCCN + ClCl -> CCCCCl + NCl: ΔH -13.5 kJ/mol
  broken: C-N in CCCCN 356.6, Cl-Cl in ClCl 242.0
  formed: C-Cl in CCCCCl 355.7, N-Cl in NCl 256.4